## Calculated conformers of C#CNC(=O)NC(=C)C (gas phase, atoms numbered as in the SMILES, hydrogens last, machine-learned potential, ±0.004 eV)

conformer,shape,energy above the lowest (eV)
1,C2-N3-C4-O5 180°; N3-C4-N6-C7 180°; C4-N6-C7-C8 0°,0.000
2,C2-N3-C4-O5 180°; N3-C4-N6-C7 -180°; C4-N6-C7-C8 -179°,0.028
3,C2-N3-C4-O5 1°; N3-C4-N6-C7 -9°; C4-N6-C7-C8 -31°,0.198
4,C2-N3-C4-O5 -1°; N3-C4-N6-C7 180°; C4-N6-C7-C8 2°,0.220
5,C2-N3-C4-O5 0°; N3-C4-N6-C7 -180°; C4-N6-C7-C8 153°,0.233

17
C#CNC(=O)NC(=C)C conformer 1, 0.000 eV
C -1.696 1.041 -2.835
C -0.988 1.588 -2.027
N -0.192 2.138 -1.097
C 0.383 1.460 -0.013
O 1.090 2.059 0.766
N 0.058 0.140 0.034
C 0.477 -0.802 0.993
C 1.276 -0.536 2.030
C -0.085 -2.161 0.713
H -2.323 0.582 -3.557
H 0.041 3.115 -1.143
H -0.547 -0.199 -0.696
H 1.527 -1.346 2.696
H 1.671 0.447 2.215
H -1.176 -2.140 0.722
H 0.234 -2.518 -0.267
H 0.252 -2.869 1.464

17
C#CNC(=O)NC(=C)C conformer 2, 0.028 eV
C -3.345 1.253 -0.302
C -2.732 0.259 -0.605
N -1.998 -0.820 -0.916
C -0.636 -0.993 -0.634
O -0.082 -2.017 -0.966
N -0.086 0.071 0.011
C 1.246 0.226 0.439
C 1.584 1.354 1.072
C 2.221 -0.874 0.165
H -3.905 2.115 -0.043
H -2.420 -1.599 -1.391
H -0.706 0.839 0.214
H 0.865 2.139 1.262
H 2.596 1.501 1.409
H 2.304 -1.069 -0.902
H 1.906 -1.805 0.630
H 3.190 -0.581 0.558

17
C#CNC(=O)NC(=C)C conformer 3, 0.198 eV
C 2.730 1.462 2.726
C 1.936 1.045 1.925
N 1.074 0.567 1.005
C -0.201 1.087 0.876
O -0.616 2.003 1.545
N -0.997 0.450 -0.057
C -0.701 -0.524 -1.022
C 0.474 -0.639 -1.652
C -1.863 -1.424 -1.309
H 3.419 1.836 3.439
H 1.303 -0.284 0.518
H -1.956 0.742 0.023
H 1.282 0.063 -1.516
H 0.615 -1.444 -2.355
H -1.624 -2.117 -2.110
H -2.145 -1.986 -0.419
H -2.730 -0.835 -1.616

17
C#CNC(=O)NC(=C)C conformer 4, 0.220 eV
C 2.922 -2.986 -1.495
C 2.086 -2.399 -0.861
N 1.153 -1.760 -0.127
C 0.685 -0.493 -0.490
O 1.106 0.096 -1.453
N -0.278 -0.033 0.373
C -0.952 1.202 0.310
C -0.783 2.122 -0.643
C -1.905 1.369 1.453
H 3.653 -3.499 -2.067
H 0.714 -2.272 0.617
H -0.491 -0.598 1.175
H -1.367 3.027 -0.578
H -0.095 1.990 -1.458
H -2.409 2.328 1.385
H -2.660 0.581 1.450
H -1.378 1.325 2.408